Computed reaction enthalpies from bond strengths (isolated molecules, 298.15 K, bond dissociation enthalpies in kcal/mol, ±0.5 kcal/mol):

C#Cc1cnc(F)nc1 + hydrogen fluoride, F → fluoroacetylene, C#CF + Fc1ncccn1; broken C-C in C#Cc1cnc(F)nc1 141.9, F-H in hydrogen fluoride, F 136.3; formed C-F in fluoroacetylene, C#CF 129.6, C-H in Fc1ncccn1 116.1; ΔH 278.2 - 245.7 = 32.5 kcal/mol

CC(=O)CC(=O)CCl + ammonia, N → NCC(=O)CC(=O)CCl + hydrogen, [H][H]; broken C-H in CC(=O)CC(=O)CCl 97.5, N-H in ammonia, N 107.2; formed C-N in NCC(=O)CC(=O)CCl 81.8, H-H in hydrogen, [H][H] 104.1; ΔH 204.7 - 185.9 = 18.8 kcal/mol